## Calculated electron affinities of radicals (gas phase, 298.15 K, from a machine-learned potential, ±0.4 kcal/mol)

radical,anion,electron affinity (kcal/mol)
[C]#CCC=NCBr,[C-]#CCC=NCBr,76.2